**Computed bond strengths (gas phase, 298.15 K, some bonds left out, ±0.5 kcal/mol)**

O=C(C[SiH3])SCF:

| bond | radicals formed | bond dissociation enthalpy (kcal/mol) |
| --- | --- | --- |
| C-C | O=[C]SCF + [CH2][SiH3] | 81.7 |
| C-Si | [CH2]C(=O)SCF + [SiH3] | 83.2 |
| C-S | O=[C]C[SiH3] + FC[S] | 73.8 |
| C-S | O=C([S])C[SiH3] + [CH2]F | 77.1 |
| C-F | [CH2]SC(=O)C[SiH3] + fluorine atom ([F]) | 104.3 |
| C-H | O=C([CH][SiH3])SCF + hydrogen atom ([H]) | 95.3 |
| Si-H | O=C(C[SiH2])SCF + hydrogen atom ([H]) | 92.4 |
| C-H | O=C(C[SiH3])S[CH]F + hydrogen atom ([H]) | 98.9 |

OC1CN=NN1:

| bond | radicals formed | bond dissociation enthalpy (kcal/mol) |
| --- | --- | --- |
| C-O | hydroxyl radical ([OH]) + [CH]1CN=NN1 | 91.9 |
| O-H | [O]C1CN=NN1 + hydrogen atom ([H]) | 107.1 |
| C-H | O[C]1CN=NN1 + hydrogen atom ([H]) | 96.7 |
| C-H | OC1[CH]N=NN1 + hydrogen atom ([H]) | 85.5 |
| N-H | OC1CN=N[N]1 + hydrogen atom ([H]) | 99.4 |

COCC1CCCO1:

| bond | radicals formed | bond dissociation enthalpy (kcal/mol) |
| --- | --- | --- |
| C-O | methyl radical ([CH3]) + [O]CC1CCCO1 | 83.4 |
| C-O | methoxy radical (C[O]) + [CH2]C1CCCO1 | 86.6 |
| C-C | [CH2]OC + [CH]1CCCO1 | 82.0 |
| C-H | [CH2]OCC1CCCO1 + hydrogen atom ([H]) | 96.1 |
| C-H | CO[CH]C1CCCO1 + hydrogen atom ([H]) | 95.1 |
| C-H | COC[C]1CCCO1 + hydrogen atom ([H]) | 92.5 |
| C-H | COCC1[CH]CCO1 + hydrogen atom ([H]) | 98.4 |
| C-H | COCC1C[CH]CO1 + hydrogen atom ([H]) | 98.8 |
| C-H | COCC1CC[CH]O1 + hydrogen atom ([H]) | 93.6 |

C=CCC(=O)C(=O)O:

| bond | radicals formed | bond dissociation enthalpy (kcal/mol) |
| --- | --- | --- |
| C-C | vinyl radical ([CH]=C) + [CH2]C(=O)C(=O)O | 92.4 |
| C-C | allyl radical ([CH2]C=C) + O=[C]C(=O)O | 72.6 |
| C-C | C=CC[C]=O + O=[C]O | 80.7 |
| C-O | C=CCC(=O)[C]=O + hydroxyl radical ([OH]) | 107.5 |
| C-H | [CH]=CCC(=O)C(=O)O + hydrogen atom ([H]) | 111.3 |
| C-H | C=[C]CC(=O)C(=O)O + hydrogen atom ([H]) | 109.2 |
| C-H | C=C[CH]C(=O)C(=O)O + hydrogen atom ([H]) | 78.5 |

C=NOC(=O)CC(C)C:

| bond | radicals formed | bond dissociation enthalpy (kcal/mol) |
| --- | --- | --- |
| N-O | C=[N] + CC(C)CC([O])=O | 49.3 |
| C-O | C=N[O] + CC(C)C[C]=O | 71.9 |
| C-C | C=NO[C]=O + [CH2]C(C)C | 91.9 |
| C-C | [CH2]C(=O)ON=C + isopropyl radical (C[CH]C) | 84.9 |
| C-C | C=NOC(=O)C[CH]C + methyl radical ([CH3]) | 89.3 |
| C-H | [CH]=NOC(=O)CC(C)C + hydrogen atom ([H]) | 104.5 |
| C-H | C=NOC(=O)[CH]C(C)C + hydrogen atom ([H]) | 94.4 |
| C-H | C=NOC(=O)C[C](C)C + hydrogen atom ([H]) | 97.1 |
| C-H | [CH2]C(C)CC(=O)ON=C + hydrogen atom ([H]) | 101.9 |

CC(C#N)CCN(C)C:

| bond | radicals formed | bond dissociation enthalpy (kcal/mol) |
| --- | --- | --- |
| C-C | methyl radical ([CH3]) + CN(C)CC[CH]C#N | 82.5 |
| C-C | C[CH]CCN(C)C + [C]#N | 120.8 |
| C-C | C[CH]C#N + [CH2]CN(C)C | 82.2 |
| C-C | [CH2]C(C)C#N + [CH2]N(C)C | 83.7 |
| C-N | [CH2]CC(C)C#N + C[N]C | 80.4 |
| C-N | C[N]CCC(C)C#N + methyl radical ([CH3]) | 77.7 |
| C-H | [CH2]C(C#N)CCN(C)C + hydrogen atom ([H]) | 102.8 |
| C-H | C[C](C#N)CCN(C)C + hydrogen atom ([H]) | 90.4 |
| C-H | CC(C#N)[CH]CN(C)C + hydrogen atom ([H]) | 100.2 |
| C-H | CC(C#N)C[CH]N(C)C + hydrogen atom ([H]) | 92.4 |
| C-H | [CH2]N(C)CCC(C)C#N + hydrogen atom ([H]) | 92.4 |

N#Cc1cc(Br)on1:

| bond | radicals formed | bond dissociation enthalpy (kcal/mol) |
| --- | --- | --- |
| C-C | [C]#N + Brc1c[c]no1 | 131.6 |
| C-Br | N#Cc1c[c]on1 + bromine atom ([Br]) | 84.6 |
| C-H | N#Cc1[c]c(Br)on1 + hydrogen atom ([H]) | 123.9 |

Nc1ccc(C=O)nc1:

| bond | radicals formed | bond dissociation enthalpy (kcal/mol) |
| --- | --- | --- |
| C-N | amino radical ([NH2]) + O=Cc1cc[c]cn1 | 106.3 |
| C-C | Nc1cc[c]nc1 + formyl radical ([CH]=O) | 96.7 |
| N-H | [NH]c1ccc(C=O)nc1 + hydrogen atom ([H]) | 92.5 |
| C-H | Nc1[c]cc(C=O)nc1 + hydrogen atom ([H]) | 112.8 |
| C-H | Nc1c[c]c(C=O)nc1 + hydrogen atom ([H]) | 114.7 |
| C-H | Nc1ccc([C]=O)nc1 + hydrogen atom ([H]) | 93.0 |
| C-H | Nc1[c]nc(C=O)cc1 + hydrogen atom ([H]) | 107.0 |